Computed positions (Å), a molecule relaxed and distorted. Atoms in the order of the SMILES, hydrogens last

## N#CC/C=C(/CCl)C1CC1

Relaxed:
Positions:
N1 0.154 3.853 -0.356
C2 0.472 2.921 0.249
C3 0.847 1.723 1.005
C4 -0.322 0.794 1.189
C5 -0.459 -0.399 0.602
C6 -1.649 -1.238 0.937
Cl7 -1.140 -2.743 1.777
C8 0.507 -0.985 -0.368
C9 1.012 -0.200 -1.549
C10 0.031 -1.317 -1.759
H11 1.661 1.225 0.484
H12 1.220 2.043 1.978
H13 -1.094 1.138 1.868
H14 -2.334 -0.725 1.603
H15 -2.174 -1.566 0.044
H16 1.193 -1.705 0.060
H17 2.035 -0.354 -1.857
H18 0.640 0.805 -1.682
H19 0.380 -2.235 -2.205
H20 -0.979 -1.036 -2.020

1.528 eV higher:
Positions:
N1 0.193 3.741 -0.284
C2 0.472 2.921 0.249
C3 0.847 1.723 1.005
C4 -0.322 0.794 1.189
C5 -0.459 -0.399 0.602
C6 -1.649 -1.238 0.937
Cl7 -1.140 -2.743 1.777
C8 0.507 -0.985 -0.368
C9 1.012 -0.200 -1.549
C10 0.031 -1.317 -1.759
H11 1.661 1.225 0.484
H12 1.220 2.043 1.978
H13 -1.094 1.138 1.868
H14 -2.334 -0.725 1.603
H15 -2.174 -1.566 0.044
H16 1.193 -1.705 0.060
H17 2.035 -0.354 -1.857
H18 0.640 0.805 -1.682
H19 0.380 -2.235 -2.205
H20 -0.979 -1.036 -2.020